Conformers of CC(C)(CO)CO (computed, gas phase, atoms numbered as in the SMILES, hydrogens last, from a machine-learned potential, ±0.4 kJ/mol)

conformer: shape, energy above the lowest (kJ/mol)
1: C1-C2-C4-O5 -62°; C2-C4-O5-H16 73°; C1-C2-C6-O7 55°; C2-C6-O7-H19 51°; hydrogen bond O7-H···O5 2.03 Å, 0.0
2: C1-C2-C4-O5 63°; C2-C4-O5-H16 177°; C1-C2-C6-O7 -51°; C2-C6-O7-H19 -48°; hydrogen bond O7-H···O5 1.99 Å, 0.8
3: C1-C2-C4-O5 -170°; C2-C4-O5-H16 79°; C1-C2-C6-O7 72°; C2-C6-O7-H19 -172°, 3.4
4: C1-C2-C4-O5 -74°; C2-C4-O5-H16 67°; C1-C2-C6-O7 170°; C2-C6-O7-H19 -77°, 4.0
5: C1-C2-C4-O5 58°; C2-C4-O5-H16 170°; C1-C2-C6-O7 178°; C2-C6-O7-H19 170°, 6.4